## Computed enthalpies of isomers of C12H16O2 (gas phase, 298.15 K, ±1 kJ/mol)

isomer: ΔH relative to the lowest isomer listed (kJ/mol)
- CC(C)CO/C=C\Oc1ccccc1: 3
- CC(C)CO/C=C/Oc1ccccc1: 0